Enthalpies of isomers of C11H18O2 (computed, isolated molecules, 298.15 K, from a machine-learned potential, ±0.2 kcal/mol)

| isomer | ΔH relative to the lowest isomer listed (kcal/mol) |
| --- | --- |
| O=C(O)[C@@]12CCCC[C@@H]1CCCC2 | 1.0 |
| O=C(O)[C@@]12CCCC[C@H]1CCCC2 | 0.0 |